Acidities of C=COC(C=C)C(C)=O, calculated (isolated molecules, 298.15 K, ±0.5 kcal/mol):

ion formed: atom, deprotonation enthalpy (kcal/mol)
C=CO[C-](C=C)C(C)=O: C, 348.8
C=COC(C=C)C([CH2-])=O: C, 361.0